Bond dissociation enthalpy by substituent (calculated, gas phase, 298.15 K, ±2 kJ/mol)

substituent	molecule	product	bond dissociation enthalpy (kJ/mol)
4-aminophenyl	CSC(Cc1ccc(N)cc1)OC(C)=O	CS[CH]OC(C)=O + [CH2]c1ccc(N)cc1	309
4-fluorophenyl	CSC(Cc1ccc(F)cc1)OC(C)=O	CS[CH]OC(C)=O + [CH2]c1ccc(F)cc1	312
phenoxy	CSC(COc1ccccc1)OC(C)=O	CS[CH]OC(C)=O + [CH2]Oc1ccccc1	346
silyl	CSC(C[SiH3])OC(C)=O	CS[CH]OC(C)=O + [CH2][SiH3]	349
H	CSC(C)OC(C)=O	CS[CH]OC(C)=O + [CH3]	360
isopropyl	CSC(CC(C)C)OC(C)=O	CS[CH]OC(C)=O + [CH2]C(C)C	362

substituent	molecule	product	bond dissociation enthalpy (kJ/mol)
chloro	S=C(CCl)OCc1ccco1	[O]C(=S)CCl + [CH2]c1ccco1	194
isopropenyl	C=C(C)CC(=S)OCc1ccco1	C=C(C)CC([O])=S + [CH2]c1ccco1	195
phenyl	S=C(Cc1ccccc1)OCc1ccco1	[O]C(=S)Cc1ccccc1 + [CH2]c1ccco1	196
H	CC(=S)OCc1ccco1	CC([O])=S + [CH2]c1ccco1	198
carbamoyl	NC(=O)CC(=S)OCc1ccco1	NC(=O)CC([O])=S + [CH2]c1ccco1	199
vinyl	C=CCC(=S)OCc1ccco1	C=CCC([O])=S + [CH2]c1ccco1	200
4-fluorophenyl	Fc1ccc(CC(=S)OCc2ccco2)cc1	[O]C(=S)Cc1ccc(F)cc1 + [CH2]c1ccco1	204
4-chlorophenyl	S=C(Cc1ccc(Cl)cc1)OCc1ccco1	[O]C(=S)Cc1ccc(Cl)cc1 + [CH2]c1ccco1	205

substituent	molecule	product	bond dissociation enthalpy (kJ/mol)
carbamoyl	COC(=O)c1ccc(C(N)=O)[nH]1	COC(=O)c1c[c]c(C(N)=O)[nH]1 + [H]	497
tert-butyl	COC(=O)c1ccc(C(C)(C)C)[nH]1	COC(=O)c1c[c]c(C(C)(C)C)[nH]1 + [H]	498
ethyl	CCc1ccc(C(=O)OC)[nH]1	CCc1[c]cc(C(=O)OC)[nH]1 + [H]	499
acetyl	COC(=O)c1ccc(C(C)=O)[nH]1	COC(=O)c1c[c]c(C(C)=O)[nH]1 + [H]	499
dimethylamino	COC(=O)c1ccc(N(C)C)[nH]1	COC(=O)c1c[c]c(N(C)C)[nH]1 + [H]	500
hydroxymethyl	COC(=O)c1ccc(CO)[nH]1	COC(=O)c1c[c]c(CO)[nH]1 + [H]	500
formyl	COC(=O)c1ccc(C=O)[nH]1	COC(=O)c1c[c]c(C=O)[nH]1 + [H]	501
amino	COC(=O)c1ccc(N)[nH]1	COC(=O)c1c[c]c(N)[nH]1 + [H]	502
methylthio	COC(=O)c1ccc(SC)[nH]1	COC(=O)c1c[c]c(SC)[nH]1 + [H]	502
carboxy	COC(=O)c1ccc(C(=O)O)[nH]1	COC(=O)c1c[c]c(C(=O)O)[nH]1 + [H]	504
methylsulfonyl	COC(=O)c1ccc(S(C)(=O)=O)[nH]1	COC(=O)c1c[c]c(S(C)(=O)=O)[nH]1 + [H]	505
chloro	COC(=O)c1ccc(Cl)[nH]1	COC(=O)c1c[c]c(Cl)[nH]1 + [H]	506